Distorted molecules, calculated positions (Å) and forces (kcal/mol/Å, ±0.2). Atoms in the order of the SMILES, hydrogens last

# C=CC[C@@H](Cl)OC(F)(F)F

Energy above the relaxed shape: 74.2 kcal/mol

Positions:
C1 -2.318 -1.580 0.129
C2 -1.463 -0.422 0.076
C3 -0.725 0.221 -1.028
C4 0.672 0.307 -0.677
Cl5 1.516 0.956 -2.081
O6 0.917 1.269 0.415
C7 1.928 1.019 1.090
F8 1.612 -0.144 1.912
F9 1.758 2.076 2.150
F10 2.968 0.922 0.518
H11 -2.341 -2.168 -0.785
H12 -2.821 -1.981 0.996
H13 -1.503 0.150 1.044
H14 -0.711 -0.476 -1.877
H15 -1.138 1.036 -1.127
H16 1.257 -0.528 -0.341

Forces:
C1 77.5 68.4 -40.4
C2 -92.7 -69.8 82.4
C3 55.0 -234.1 33.1
C4 67.8 51.0 22.0
Cl5 12.9 4.4 -18.3
O6 -112.4 10.6 -100.5
C7 -136.0 14.0 223.5
F8 39.9 27.0 -32.4
F9 49.1 -45.2 -50.3
F10 144.7 -10.3 -41.7
H11 -6.3 -3.1 3.2
H12 2.7 11.3 2.8
H13 9.4 -9.8 -24.5
H14 -12.2 16.1 -4.3
H15 -83.7 195.8 -45.7
H16 -15.6 -26.2 -9.0

# N#Cc1ccc(CCCC2CC2)cc1

Energy above the relaxed shape: 54.8 kcal/mol

Positions:
N1 -3.543 4.481 -1.158
C2 -3.194 3.462 -0.794
C3 -2.578 2.141 -0.490
C4 -2.553 1.171 -1.381
C5 -2.069 -0.134 -1.035
C6 -1.647 -0.306 0.371
C7 -1.085 -1.624 0.751
C8 0.427 -1.836 0.213
C9 1.459 -0.807 0.651
C10 2.713 -1.050 0.142
C11 3.098 -0.584 -1.201
C12 3.775 0.046 0.106
C13 -1.713 0.766 1.247
C14 -2.194 2.008 0.865
H15 -2.937 1.265 -2.390
H16 -2.042 -0.864 -1.616
H17 -1.816 -2.358 0.470
H18 -0.986 -1.691 1.911
H19 0.308 -1.875 -0.894
H20 0.592 -2.942 0.557
H21 1.053 0.243 0.442
H22 1.400 -0.860 1.873
H23 3.167 -2.051 0.409
H24 2.308 0.045 -1.655
H25 3.655 -1.169 -1.880
H26 4.776 -0.146 0.186
H27 3.390 1.006 0.302
H28 -1.312 0.654 2.262
H29 -2.270 2.836 1.540

Forces:
N1 -23.7 54.3 -13.1
C2 42.0 -80.9 3.6
C3 -32.4 105.0 73.2
C4 12.4 -108.3 -58.0
C5 -0.4 180.8 187.8
C6 -10.9 5.6 -69.4
C7 46.5 17.4 58.0
C8 -62.1 -53.7 -8.9
C9 -131.7 29.1 109.1
C10 136.5 -52.7 -11.4
C11 -22.0 48.2 19.4
C12 -77.2 -26.2 -56.4
C13 10.5 10.5 20.1
C14 4.2 -24.6 -28.4
H15 1.0 10.3 2.3
H16 4.1 -139.9 -118.8
H17 5.8 -20.0 -9.8
H18 -8.1 3.9 -41.5
H19 10.9 1.2 12.2
H20 12.4 46.9 -14.0
H21 14.5 -29.7 -0.6
H22 11.6 5.4 -60.9
H23 -16.1 24.4 -5.3
H24 17.8 -7.1 1.9
H25 13.3 -12.4 -7.7
H26 48.7 -11.5 13.2
H27 0.2 22.9 8.2
H28 -7.8 -3.5 -8.5
H29 0.2 4.7 3.6

# C#CC/C=C\C=N\c1cccs1

Energy above the relaxed shape: 5.9 kcal/mol

Positions:
C1 0.752 -2.557 4.103
C2 0.028 -1.844 3.437
C3 -0.829 -0.992 2.609
C4 -0.361 0.424 2.617
C5 0.065 1.178 1.605
C6 0.052 0.745 0.195
N7 0.402 1.546 -0.710
C8 0.378 1.123 -2.018
C9 -0.437 0.189 -2.643
C10 -0.188 0.104 -4.065
C11 0.870 0.940 -4.427
S12 1.451 1.895 -3.151
H13 1.356 -3.152 4.707
H14 -1.826 -1.024 2.963
H15 -0.839 -1.366 1.585
H16 -0.313 0.824 3.651
H17 0.353 2.212 1.754
H18 -0.201 -0.313 -0.028
H19 -1.256 -0.335 -2.129
H20 -0.759 -0.587 -4.760
H21 1.285 1.001 -5.419

Forces:
C1 -26.7 27.0 -22.9
C2 11.6 -14.5 10.5
C3 23.8 -3.5 -21.6
C4 8.1 9.5 40.0
C5 -10.7 -0.9 -24.9
C6 -3.6 -29.5 38.8
N7 10.3 25.6 -16.2
C8 -7.3 -10.7 -21.3
C9 -4.7 6.2 -11.9
C10 4.9 -5.6 6.0
C11 -28.8 -22.6 -10.9
S12 -4.1 -7.3 10.2
H13 12.5 -12.1 11.2
H14 -24.8 -2.9 10.5
H15 -1.3 -5.0 2.0
H16 -0.4 0.2 -19.0
H17 2.0 -3.1 2.1
H18 1.7 12.9 1.8
H19 12.9 6.7 -6.9
H20 22.7 25.0 21.9
H21 2.0 4.5 0.7